Computed bonds broken and formed (gas phase, 298.15 K, bond dissociation enthalpies in kcal/mol, ±0.5 kcal/mol):

c1cnc2nonc2c1 + Cl (hydrogen chloride) -> Clc1ccnc2nonc12 + [H][H] (hydrogen)
Broken: C-H in c1cnc2nonc2c1 114.4, Cl-H in Cl (hydrogen chloride) 103.0
Formed: C-Cl in Clc1ccnc2nonc12 95.9, H-H in [H][H] (hydrogen) 104.1
ΔH = 217.4 - 200.0 = 17.4 kcal/mol